Binding of pairs of molecules (computed, gas phase, best geometry found, against the relaxed molecules far apart, from a machine-learned potential, ±0.1 kcal/mol)

pair                          binding energy (kcal/mol)  closest contact
S[C@@H]1CSCS1 with CF         3.3                        H···F 2.38 Å
OBCCl with CC=O               4.7                        H···O 1.82 Å
C=CCCSC with ClC(Cl)Cl        6.0                        S···H 2.67 Å
C[C@@H](CCl)N=O with CC(N)=O  6.2                        H···O 2.49 Å
NC(=O)N[SiH3] with C#N        7.1                        O···H 1.97 Å
[SiH3][C@@H]1CN1 with C#N     7.1                        N···H 2.01 Å
CC#CCCN with Cl               9.0                        N···H 1.67 Å
CC(=O)[O-] with CO            19.3                       O···H 1.69 Å